Calculated isomers of C6H11F3N2O (gas phase, 298.15 K, ±0.2 kcal/mol)

isomer: enthalpy above the lowest of these (kcal/mol)
CN(C)[C@@H]1C[C@]1(N)OC(F)(F)F: 0.0
CN(C)[C@@H]1C[C@@]1(N)OC(F)(F)F: 0.3